Proton affinities of NCNC(=O)c1cccc(-c2ccccc2)c1 (computed, gas phase, 298.15 K, machine-learned potential, ±0.6 kcal/mol)

ion formed: atom, proton affinity (kcal/mol)
- [NH3+]CNC(=O)c1cccc(-c2ccccc2)c1: N, 224.0
- NCNC(=[OH+])c1cccc(-c2ccccc2)c1: O, 220.1